Conformers of C1CC[C@@H]2CC[C@@H]3SCO[C@H]3CN[C@@]2(O[C@@H]2CNCS2)CC1 (computed, gas phase, atoms numbered as in the SMILES, hydrogens last, from a machine-learned potential, ±0.004 eV):

| conformer | shape | ΔE (eV) |
| --- | --- | --- |
| 1 | N13-C14-O15-C16 61°; C14-O15-C16-C17 -151° | 0.000 |
| 2 | N13-C14-O15-C16 -33°; C14-O15-C16-C17 -157° | 0.097 |
| 3 | N13-C14-O15-C16 58°; C14-O15-C16-C17 -114° | 0.157 |
| 4 | N13-C14-O15-C16 -58°; C14-O15-C16-C17 -159° | 0.185 |